Bond strengths, computed (gas phase, 298.15 K, from a machine-learned potential, ±2 kJ/mol)

CCOc1nnsc1S

| bond | radicals formed | bond dissociation enthalpy (kJ/mol) |
| --- | --- | --- |
| C-O | [CH2]C (ethyl radical) + [O]c1nnsc1S | 248 |
| S-H | CCOc1nnsc1[S] + [H] (hydrogen atom) | 318 |
| C-C | [CH3] (methyl radical) + [CH2]Oc1nnsc1S | 379 |
| C-S | CCOc1[c]snn1 + [SH] (sulfanyl radical) | 392 |
| C-H | C[CH]Oc1nnsc1S + [H] (hydrogen atom) | 409 |
| C-H | [CH2]COc1nnsc1S + [H] (hydrogen atom) | 431 |
| C-O | CC[O] + Sc1[c]nns1 | 452 |

O=C(O)c1cnc(O)cn1

| bond | radicals formed | bond dissociation enthalpy (kJ/mol) |
| --- | --- | --- |
| O-H | [O]c1cnc(C(=O)O)cn1 + [H] (hydrogen atom) | 412 |
| C-C | O=[C]O + Oc1cn[c]cn1 | 433 |
| C-H | O=C(O)c1cnc(O)[c]n1 + [H] (hydrogen atom) | 459 |
| C-H | O=C(O)c1[c]nc(O)cn1 + [H] (hydrogen atom) | 465 |
| C-O | O=[C]c1cnc(O)cn1 + [OH] (hydroxyl radical) | 466 |
| O-H | [O]C(=O)c1cnc(O)cn1 + [H] (hydrogen atom) | 469 |
| C-O | O=C(O)c1cn[c]cn1 + [OH] (hydroxyl radical) | 485 |

O=C(Cc1ccncc1)CC(O)S

| bond | radicals formed | bond dissociation enthalpy (kJ/mol) |
| --- | --- | --- |
| C-S | O=C(C[CH]O)Cc1ccncc1 + [SH] (sulfanyl radical) | 295 |
| C-C | O=[C]CC(O)S + [CH2]c1ccncc1 | 306 |
| C-C | [CH2]C(=O)Cc1ccncc1 + O[CH]S | 330 |
| C-C | O=[C]Cc1ccncc1 + [CH2]C(O)S | 352 |
| C-H | O=C([CH]c1ccncc1)CC(O)S + [H] (hydrogen atom) | 358 |
| S-H | O=C(Cc1ccncc1)CC(O)[S] + [H] (hydrogen atom) | 366 |
| C-O | O=C(C[CH]S)Cc1ccncc1 + [OH] (hydroxyl radical) | 380 |
| C-H | O=C(C[C](O)S)Cc1ccncc1 + [H] (hydrogen atom) | 385 |
| C-H | O=C([CH]C(O)S)Cc1ccncc1 + [H] (hydrogen atom) | 387 |
| C-C | [CH2]C(=O)CC(O)S + [c]1ccncc1 | 401 |
| O-H | [O]C(S)CC(=O)Cc1ccncc1 + [H] (hydrogen atom) | 438 |
| C-H | O=C(Cc1c[c]ncc1)CC(O)S + [H] (hydrogen atom) | 449 |
| C-H | O=C(Cc1[c]cncc1)CC(O)S + [H] (hydrogen atom) | 474 |